Proton affinities of NC(=O)c1cc(CO)ccn1 (computed, isolated molecules, 298.15 K, ±0.02 eV):

ion formed,atom,proton affinity (eV)
NC(=O)c1cc(CO)cc[nH+]1,N,9.754
NC(=[OH+])c1cc(CO)ccn1,O,9.463
NC(=O)c1cc(C[OH2+])ccn1,O,7.914